Electron affinities of radicals, calculated (isolated molecules, 298.15 K, ±2 kJ/mol):

| radical | anion | electron affinity (kJ/mol) |
| --- | --- | --- |
| NC(=O)[CH]CCCCCO | NC(=O)[CH-]CCCCCO | 138.9 |
| NC(=O)CCCCCC[O] | NC(=O)CCCCCC[O-] | 281.7 |
| [NH]C(=O)CCCCCCO | [NH-]C(=O)CCCCCCO | 327.2 |